Effects of one substituent, calculated (gas phase, 298.15 K, from a machine-learned potential, ±2 kJ/mol)

Bond dissociation enthalpy:

substituent: molecule; product; bond dissociation enthalpy (kJ/mol)
- fluoro: CSCC(=O)NCF; CSC[C]=O + [NH]CF; 408.6
- H: CNC(=O)CSC; C[NH] + CSC[C]=O; 411.2
- acetoxy: CSCC(=O)NCOC(C)=O; CSC[C]=O + CC(=O)OC[NH]; 411.4
- chloro: CSCC(=O)NCCl; CSC[C]=O + [NH]CCl; 412.2
- methyl: CCNC(=O)CSC; CC[NH] + CSC[C]=O; 412.3
- aminomethyl: CSCC(=O)NCCN; CSC[C]=O + [NH]CCN; 412.5
- ethyl: CCCNC(=O)CSC; CCC[NH] + CSC[C]=O; 412.8
- hydroxymethyl: CSCC(=O)NCCO; CSC[C]=O + [NH]CCO; 413.1
- nitro: CSCC(=O)NC[N+](=O)[O-]; CSC[C]=O + [NH]C[N+](=O)[O-]; 413.3
- cyclopropyl: CSCC(=O)NCC1CC1; CSC[C]=O + [NH]CC1CC1; 414.1
- bromo: CSCC(=O)NCBr; CSC[C]=O + [NH]CBr; 414.4
- methoxy: COCNC(=O)CSC; COC[NH] + CSC[C]=O; 414.5
- carboxy: CSCC(=O)NCC(=O)O; CSC[C]=O + [NH]CC(=O)O; 414.6
- methoxycarbonyl: COC(=O)CNC(=O)CSC; COC(=O)C[NH] + CSC[C]=O; 415.0
- methylsulfonyl: CSCC(=O)NCS(C)(=O)=O; CSC[C]=O + CS(=O)(=O)C[NH]; 415.8
- oxiranyl: CSCC(=O)NCC1CO1; CSC[C]=O + [NH]CC1CO1; 416.6
- hydroxy: CSCC(=O)NCO; CSC[C]=O + [NH]CO; 417.0
- phenyl: CSCC(=O)NCc1ccccc1; CSC[C]=O + [NH]Cc1ccccc1; 417.6
- dihydroxyboryl: CSCC(=O)NCB(O)O; CSC[C]=O + [NH]CB(O)O; 418.5
- benzyl: CSCC(=O)NCCc1ccccc1; CSC[C]=O + [NH]CCc1ccccc1; 420.1

substituent: molecule; product; bond dissociation enthalpy (kJ/mol)
- silyl: NC(O)([SiH3])CO; NC(O)([SiH3])[CH]O + [H]; 385.2
- H: NC(O)CO; NC(O)[CH]O + [H]; 391.3
- 4-aminophenyl: Nc1ccc(C(N)(O)CO)cc1; Nc1ccc(C(N)(O)[CH]O)cc1 + [H]; 398.2
- methylthio: CSC(N)(O)CO; CSC(N)(O)[CH]O + [H]; 398.9
- aminomethyl: NCC(N)(O)CO; NCC(N)(O)[CH]O + [H]; 401.2
- methyl: CC(N)(O)CO; CC(N)(O)[CH]O + [H]; 402.5
- acetoxy: CC(=O)OC(N)(O)CO; CC(=O)OC(N)(O)[CH]O + [H]; 403.9

Deprotonation enthalpy:

substituent: molecule; product; deprotonation enthalpy (kJ/mol)
- methylsulfonyl: CC(C)C(NC(=O)c1ccccc1)S(C)(=O)=O; CC(C)C([N-]C(=O)c1ccccc1)S(C)(=O)=O; 1407.5
- nitro: CC(C)C(NC(=O)c1ccccc1)[N+](=O)[O-]; CC(C)C([N-]C(=O)c1ccccc1)[N+](=O)[O-]; 1414.0
- cyano: CC(C)C(C#N)NC(=O)c1ccccc1; CC(C)C(C#N)[N-]C(=O)c1ccccc1; 1415.0
- carbamoyl: CC(C)C(NC(=O)c1ccccc1)C(N)=O; CC(C)C([N-]C(=O)c1ccccc1)C(N)=O; 1421.6
- chloro: CC(C)C(Cl)NC(=O)c1ccccc1; CC(C)C(Cl)[N-]C(=O)c1ccccc1; 1426.6
- acetamido: CC(=O)NC(NC(=O)c1ccccc1)C(C)C; CC(=O)NC([N-]C(=O)c1ccccc1)C(C)C; 1429.1
- trifluoromethyl: CC(C)C(NC(=O)c1ccccc1)C(F)(F)F; CC(C)C([N-]C(=O)c1ccccc1)C(F)(F)F; 1430.5
- hydroxymethyl: CC(C)C(CO)NC(=O)c1ccccc1; CC(C)C(CO)[N-]C(=O)c1ccccc1; 1433.3
- acetyl: CC(=O)C(NC(=O)c1ccccc1)C(C)C; CC(=O)C([N-]C(=O)c1ccccc1)C(C)C; 1440.8
- fluoro: CC(C)C(F)NC(=O)c1ccccc1; CC(C)C(F)[N-]C(=O)c1ccccc1; 1441.7
- methylthio: CSC(NC(=O)c1ccccc1)C(C)C; CSC([N-]C(=O)c1ccccc1)C(C)C; 1445.2
- ethynyl: C#CC(NC(=O)c1ccccc1)C(C)C; C#CC([N-]C(=O)c1ccccc1)C(C)C; 1452.3
- amino: CC(C)C(N)NC(=O)c1ccccc1; CC(C)C(N)[N-]C(=O)c1ccccc1; 1452.9
- methoxy: COC(NC(=O)c1ccccc1)C(C)C; COC([N-]C(=O)c1ccccc1)C(C)C; 1456.0
- methoxycarbonyl: COC(=O)C(NC(=O)c1ccccc1)C(C)C; COC(=O)C([N-]C(=O)c1ccccc1)C(C)C; 1460.8
- vinyl: C=CC(NC(=O)c1ccccc1)C(C)C; C=CC([N-]C(=O)c1ccccc1)C(C)C; 1461.3
- isopropyl: CC(C)C(NC(=O)c1ccccc1)C(C)C; CC(C)C([N-]C(=O)c1ccccc1)C(C)C; 1465.0
- ethyl: CCC(NC(=O)c1ccccc1)C(C)C; CCC([N-]C(=O)c1ccccc1)C(C)C; 1466.1
- methyl: CC(C)C(C)NC(=O)c1ccccc1; CC(C)C(C)[N-]C(=O)c1ccccc1; 1467.5
- H: CC(C)CNC(=O)c1ccccc1; CC(C)C[N-]C(=O)c1ccccc1; 1472.5